Computed positions (Å) and forces (meV/Å, ±9), distorted molecules. Atoms in the order of the SMILES, hydrogens last

C=C[C@H](N/C=C\CC(=O)O)c1ccc(N)cc1

Energy above the relaxed shape: 607 meV

atom,x (Å),y (Å),z (Å),Fx (meV/Å),Fy (meV/Å),Fz (meV/Å)
C1,-3.396,-0.871,0.133,21,-687,-2097
C2,-2.175,-0.783,-0.466,-2051,842,2838
C3,-1.012,-0.214,0.294,654,-320,-353
N4,-0.513,0.974,-0.394,-2718,-367,-1100
C5,0.543,1.626,0.080,2384,1752,556
C6,0.958,2.877,-0.259,-1222,-405,-585
C7,0.191,3.727,-1.282,-337,21,2079
C8,-1.104,4.200,-0.610,183,-515,-755
O9,-2.121,3.535,-0.573,422,318,124
O10,-1.018,5.421,-0.063,1494,-355,-669
C11,0.057,-1.251,0.384,2270,-1104,-2092
C12,0.320,-2.009,1.504,-509,387,1311
C13,1.273,-3.004,1.610,440,339,-1764
C14,2.055,-3.280,0.470,460,-1504,2231
N15,3.079,-4.248,0.578,314,1555,-2894
C16,1.854,-2.571,-0.676,22,695,-2060
C17,0.895,-1.566,-0.745,-1313,698,107
H18,-3.562,-0.558,1.141,65,168,402
H19,-4.301,-1.276,-0.416,1325,487,696
H20,-2.017,-1.069,-1.453,275,-493,-1539
H21,-1.269,0.003,1.320,-599,260,379
H22,-1.288,1.575,-0.717,628,-407,240
H23,1.195,1.066,0.731,-14,-187,206
H24,1.833,3.301,0.166,509,40,337
H25,0.799,4.577,-1.555,-21,75,-373
H26,-0.100,3.089,-2.086,-108,-147,-868
H27,-1.845,5.599,0.336,-1462,302,735
H28,-0.211,-1.759,2.405,-402,-16,319
H29,1.442,-3.545,2.511,-7,-188,542
H30,2.984,-4.933,1.252,-445,-1345,1460
H31,3.349,-4.646,-0.334,-189,324,929
H32,2.438,-2.813,-1.591,-372,231,803
H33,0.720,-1.021,-1.700,302,-458,860

Bond to hydrogen, length, relaxed length, force on H away from its neighbour:
C1–H18 1.068 1.082 418
C1–H19 1.133 1.080 -1569
C2–H20 1.040 1.085 1638
C3–H21 1.080 1.098 555
N4–H22 1.033 1.012 -783
C5–H23 1.078 1.082 213
C6–H24 1.061 1.079 571
C7–H25 1.080 1.087 141
C7–H26 1.067 1.092 772
O10–H27 0.935 0.966 1664
C12–H28 1.075 1.083 462
C13–H29 1.064 1.082 553
N15–H30 0.966 1.006 2017
N15–H31 1.031 1.007 -996
C16–H32 1.112 1.082 -906
C17–H33 1.113 1.081 -1009

CO[C@H]1O[C@H]1C

Energy above the relaxed shape: 272 meV

atom,x (Å),y (Å),z (Å),Fx (meV/Å),Fy (meV/Å),Fz (meV/Å)
C1,-1.600,0.332,1.593,-671,1522,-1253
O2,-0.408,0.558,0.849,276,132,672
C3,0.188,-0.617,0.501,744,1173,-2326
O4,-0.293,-1.210,-0.703,-559,-1133,375
C5,0.984,-0.622,-0.753,-619,2339,-280
C6,1.057,0.612,-1.680,221,-1052,1194
H7,-1.441,-0.284,2.437,300,-674,992
H8,-2.294,-0.144,0.902,-379,-10,279
H9,-1.992,1.332,1.911,388,-964,-314
H10,0.453,-1.273,1.278,-35,-870,982
H11,1.841,-1.239,-0.891,327,-901,224
H12,1.075,0.210,-2.692,-92,430,-46
H13,1.980,1.126,-1.443,329,154,-273
H14,0.247,1.304,-1.483,-230,-147,-227

Bond to hydrogen, length, relaxed length, force on H away from its neighbour:
C1–H7 1.057 1.093 1230
C1–H8 1.089 1.090 69
C1–H9 1.120 1.085 -1085
C3–H10 1.051 1.087 1260
C5–H11 1.065 1.084 756
C6–H12 1.089 1.088 -117
C6–H13 1.083 1.091 294
C6–H14 1.083 1.084 37

COc1ccc(/C=C/C=C\c2ccccc2)cc1

Energy above the relaxed shape: 594 meV

atom,x (Å),y (Å),z (Å),Fx (meV/Å),Fy (meV/Å),Fz (meV/Å)
C1,1.156,-3.027,5.636,-1025,-374,-1035
O2,0.911,-3.189,4.220,38,681,433
C3,0.793,-2.029,3.468,512,-1819,1320
C4,0.939,-0.766,3.976,-299,941,1514
C5,0.796,0.338,3.154,-257,-69,-898
C6,0.543,0.192,1.776,475,-970,1108
C7,0.454,1.379,0.975,-571,129,-2178
C8,0.186,1.387,-0.368,286,1541,415
C9,0.116,2.650,-1.156,383,-1670,2506
C10,-0.237,2.765,-2.419,-715,311,-1525
C11,-0.740,1.729,-3.347,86,-467,1100
C12,-0.320,1.764,-4.643,-1268,-2252,-1356
C13,-0.773,0.709,-5.546,2031,3374,-253
C14,-1.588,-0.263,-5.122,-999,-1779,-920
C15,-2.012,-0.266,-3.795,-1700,-2893,-828
C16,-1.602,0.661,-2.938,1132,2395,1099
C17,0.453,-1.135,1.291,137,-38,283
C18,0.577,-2.245,2.136,-370,1160,-1682
H19,2.078,-2.492,5.789,315,187,254
H20,0.296,-2.524,6.094,336,81,24
H21,1.198,-4.041,6.027,199,111,-19
H22,1.036,-0.611,5.061,151,-97,-688
H23,0.845,1.343,3.539,112,68,275
H24,0.576,2.341,1.449,43,61,272
H25,0.080,0.487,-0.926,-129,-654,-149
H26,0.410,3.500,-0.564,76,456,-206
H27,-0.167,3.750,-2.860,30,114,-71
H28,0.319,2.533,-4.985,528,612,-396
H29,-0.458,0.834,-6.585,-131,-440,297
H30,-1.926,-1.039,-5.847,215,678,823
H31,-2.712,-1.084,-3.491,722,918,-91
H32,-1.943,0.677,-1.932,-273,-98,635
H33,0.322,-1.311,0.236,-115,-7,-127
H34,0.486,-3.238,1.735,46,-192,62

Bond to hydrogen, length, relaxed length, force on H away from its neighbour:
C1–H19 1.077 1.092 399
C1–H20 1.097 1.091 -216
C1–H21 1.088 1.085 -103
C4–H22 1.100 1.078 -679
C5–H23 1.077 1.083 167
C7–H24 1.079 1.086 179
C8–H25 1.064 1.083 644
C9–H26 1.077 1.084 267
C10–H27 1.081 1.084 135
C12–H28 1.057 1.083 893
C13–H29 1.093 1.081 -370
C14–H30 1.114 1.080 -1073
C15–H31 1.119 1.081 -1148
C16–H32 1.062 1.080 687
C17–H33 1.078 1.081 139
C18–H34 1.075 1.080 150

C[C@H](O)/C=C\C(=O)c1ccco1

Energy above the relaxed shape: 338 meV

atom,x (Å),y (Å),z (Å),Fx (meV/Å),Fy (meV/Å),Fz (meV/Å)
C1,2.294,0.536,-3.089,-193,-127,9
C2,1.798,0.304,-1.679,745,780,761
O3,2.815,-0.387,-0.975,254,-24,-13
C4,0.538,-0.444,-1.588,-438,-1913,-5715
C5,-0.308,-0.683,-0.638,-1106,37,2574
C6,-0.054,-0.146,0.712,-318,-71,366
O7,1.045,0.240,1.094,43,17,-45
C8,-1.187,-0.085,1.639,48,21,0
C9,-1.260,0.344,2.930,-13,22,68
C10,-2.617,0.183,3.327,23,2,4
C11,-3.264,-0.332,2.248,-41,-12,-7
O12,-2.415,-0.503,1.210,13,4,-17
H13,1.550,1.075,-3.673,-13,-3,-18
H14,2.498,-0.418,-3.573,-12,-16,0
H15,3.213,1.116,-3.068,-18,-4,57
H16,1.607,1.266,-1.194,224,212,-7
H17,2.545,-0.351,-0.050,4,3,51
H18,0.226,-0.944,-2.626,681,1044,2108
H19,-1.220,-1.248,-0.770,124,29,-172
H20,-0.435,0.723,3.506,-8,-3,-10
H21,-3.056,0.413,4.281,-3,2,2
H22,-4.284,-0.618,2.071,4,1,4

Bond to hydrogen, length, relaxed length, force on H away from its neighbour:
C1–H13 1.089 1.089 17
C1–H14 1.089 1.089 12
C1–H15 1.087 1.087 -16
C2–H16 1.094 1.094 144
O3–H17 0.964 0.964 48
C4–H18 1.194 1.085 -2448
C5–H19 1.081 1.081 -99
C9–H20 1.075 1.075 -13
C10–H21 1.075 1.075 3
C11–H22 1.074 1.074 -5